Conformers, computed (isolated molecules, atoms numbered as in the SMILES, hydrogens last, from a machine-learned potential, ±0.1 kcal/mol)

C[C@H]1CN[C@@H]2CS[C@]2(CCCc2ccccc2)C1

conformer: shape | relative energy (kcal/mol)
1: S7-C8-C9-C10 -71°; C8-C9-C10-C11 173°; C9-C10-C11-C12 -61°; C10-C11-C12-C13 -67° | 0.00
2: S7-C8-C9-C10 -72°; C8-C9-C10-C11 174°; C9-C10-C11-C12 179°; C10-C11-C12-C13 85° | 0.33
3: S7-C8-C9-C10 -69°; C8-C9-C10-C11 174°; C9-C10-C11-C12 178°; C10-C11-C12-C13 -91° | 1.59
4: S7-C8-C9-C10 170°; C8-C9-C10-C11 -172°; C9-C10-C11-C12 -62°; C10-C11-C12-C13 106° | 1.73
5: S7-C8-C9-C10 167°; C8-C9-C10-C11 -178°; C9-C10-C11-C12 -65°; C10-C11-C12-C13 -73° | 1.75

O=CC[C@H](Br)c1ccncc1

1: O1-C2-C3-C4 10°; C2-C3-C4-Br5 -166°; C3-C4-C6-C7 -114° | 0.00
2: O1-C2-C3-C4 -15°; C2-C3-C4-Br5 -73°; C3-C4-C6-C7 56° | 0.58
3: O1-C2-C3-C4 149°; C2-C3-C4-Br5 -61°; C3-C4-C6-C7 -119° | 1.26
4: O1-C2-C3-C4 -133°; C2-C3-C4-Br5 -178°; C3-C4-C6-C7 31° | 1.83

C#C[C@]1(C)S[C@H](CO)CCN1/C=N/c1cccc(CC)c1/C=N\O

1: S5-C6-C7-O8 57°; C6-C7-O8-H32 -64°; C10-N11-C12-N13 10°; C12-N13-C14-C15 -45°; C17-C18-C19-C20 -63° | 0.00
2: S5-C6-C7-O8 -71°; C6-C7-O8-H32 51°; C10-N11-C12-N13 -167°; C12-N13-C14-C15 -125°; C17-C18-C19-C20 -96° | 0.60
3: S5-C6-C7-O8 59°; C6-C7-O8-H32 -168°; C10-N11-C12-N13 4°; C12-N13-C14-C15 -127°; C17-C18-C19-C20 -97° | 0.88
4: S5-C6-C7-O8 69°; C6-C7-O8-H32 -54°; C10-N11-C12-N13 -156°; C12-N13-C14-C15 49°; C17-C18-C19-C20 -64° | 1.04
5: S5-C6-C7-O8 -65°; C6-C7-O8-H32 64°; C10-N11-C12-N13 -159°; C12-N13-C14-C15 -124°; C17-C18-C19-C20 -99° | 2.31

C#C[C@]1(C)S[C@H](CO)CCN1/C=N\c1cccc(CC)c1/C=N/O

1: S5-C6-C7-O8 70°; C6-C7-O8-H32 -55°; C10-N11-C12-N13 36°; C12-N13-C14-C15 -120°; C17-C18-C19-C20 -104° | 0.00
2: S5-C6-C7-O8 57°; C6-C7-O8-H32 -64°; C10-N11-C12-N13 33°; C12-N13-C14-C15 58°; C17-C18-C19-C20 10° | 2.45
3: S5-C6-C7-O8 -67°; C6-C7-O8-H32 55°; C10-N11-C12-N13 -39°; C12-N13-C14-C15 -59°; C17-C18-C19-C20 -10° | 3.08
4: S5-C6-C7-O8 175°; C6-C7-O8-H32 179°; C10-N11-C12-N13 32°; C12-N13-C14-C15 56°; C17-C18-C19-C20 99° | 3.30